A relaxed molecule: calculated positions (Å); atoms in the order of the SMILES, hydrogens last

atom x y z
C1 4.47 0.35 3.00
C2 3.55 -0.13 2.38
C3 2.44 -0.70 1.61
C4 2.54 -0.32 0.16
C5 1.54 0.07 -0.64
C6 0.13 0.20 -0.23
O7 -0.36 -0.15 0.82
O8 -0.59 0.77 -1.22
C9 -1.98 0.96 -0.93
C10 -2.76 -0.30 -1.12
C11 -4.14 -0.24 -1.58
O12 -3.09 -0.63 -2.46
H13 5.27 0.77 3.55
H14 1.49 -0.40 2.03
H15 2.49 -1.79 1.69
H16 3.53 -0.36 -0.26
H17 1.75 0.32 -1.67
H18 -2.31 1.71 -1.65
H19 -2.09 1.33 0.09
H20 -2.44 -1.15 -0.51
H21 -4.59 0.72 -1.79
H22 -4.83 -1.03 -1.30

SMILES: C#CC/C=C\C(=O)OC[C@H]1CO1